Geometry, calculated (isolated molecules, Å, at the energy minimum)

11
C2H2N4O3
N 0.3342 -2.1095 2.3654
N -0.3751 -1.1469 1.9835
H -1.6295 2.9001 -1.7681
O -1.4122 2.2022 -1.1460
C 0.1404 -0.7412 0.7761
N 1.1653 -1.4422 0.4001
C 0.1579 0.6603 -1.0460
N -0.2956 1.6222 -1.7321
H 1.0249 0.1180 -1.3857
O -0.4259 0.2771 0.1380
O 1.3156 -2.3403 1.4149

Structure: O/N=C\Oc1nnon1

36
C10H15BN4O5S
C -0.7349 -0.2071 0.5545
C -0.1206 -0.2296 2.6294
H 1.3664 1.5662 1.6430
O 0.2246 1.6931 -0.6499
C 1.5437 1.1988 -0.4080
H -2.4755 -1.3343 -0.0441
S -2.3447 1.3351 -0.9900
H 1.0809 -1.3955 1.1093
C 0.6319 -0.4166 1.2872
H -0.4484 -1.1722 3.0648
H 0.3895 0.3533 3.3950
H -1.5941 -2.0440 1.2858
H -0.4507 0.0033 -1.5778
N 0.3117 -2.3265 -1.2296
C -0.6993 0.6345 -0.7190
C -0.8111 -2.4873 -0.5981
C -2.0686 1.9563 -2.5988
H 2.2165 2.0322 -0.5869
C -1.2519 0.4744 1.8472
N -1.3639 -3.7284 -0.8813
H 2.6501 -1.0276 2.7803
B 3.1208 0.3325 1.4533
H -3.4603 2.9236 -5.0169
C 1.6457 0.7035 1.0230
O 3.4204 -0.5963 2.4097
H -1.1021 1.5512 1.8010
O 4.1515 0.9936 0.8620
H -1.0428 2.1461 -2.9032
C -1.4682 -1.5274 0.3320
H 5.0036 0.7166 1.2067
N -3.0712 2.2222 -3.3369
O -2.6343 2.7804 -4.5501
O 0.4847 -3.4772 -1.9314
H -2.2810 0.2668 2.1357
N -0.5923 -4.3155 -1.6741
H 1.7741 0.4018 -1.1239

Structure: O/N=C/S[C@H]1OC[C@H](B(O)O)[C@H]2CC[C@@]12Cc1nnon1

17
C5H4F3N3OS
H 1.0317 -2.5274 -1.9516
H 2.4623 1.4056 0.3391
C 1.4425 1.2737 0.6514
C 0.7445 0.0919 0.6522
H -0.5419 -0.2046 -3.6933
N -0.6491 1.7037 1.4093
C -1.5882 -0.5113 1.3687
F -1.2535 -1.3786 2.3209
N -0.5118 0.3966 1.1136
S 1.2844 -1.5102 0.2243
O -0.0770 -0.9805 -3.3715
C 0.5295 2.2355 1.1246
F -1.8809 -1.2081 0.2783
H 0.6773 3.2908 1.2733
F -2.6548 0.1491 1.7539
C 0.7911 -1.5921 -1.4546
N 0.1939 -0.6342 -2.0385

Structure: O/N=C/Sc1ccnn1C(F)(F)F

12
C2H3N5OS
C 0.4145 0.2621 0.8719
N 0.4979 0.8602 2.8197
C -0.6517 -0.4266 -1.4482
H 0.8333 1.0805 3.7419
H 0.1957 -1.3953 -4.1143
N -0.7628 1.0025 2.4828
S 0.9268 -0.3201 -0.6921
N 1.2888 0.3992 1.8617
O 0.4317 -1.1220 -3.2252
N -0.8413 0.6259 1.2302
H -1.5252 -0.1507 -0.8775
N -0.8075 -0.8158 -2.6510

Structure: O/N=C\Sc1nn[nH]n1